Calculated acidities of CC(N)O (gas phase, 298.15 K, machine-learned potential, ±0.4 kcal/mol):

| ion formed | atom | deprotonation enthalpy (kcal/mol) |
| --- | --- | --- |
| CC(N)[O-] | O | 372.1 |
| CC([NH-])O | N | 383.7 |